**Deprotonation enthalpy by substituent, calculated (isolated molecules, 298.15 K, ±0.5 kcal/mol)**

substituent: molecule, product, deprotonation enthalpy (kcal/mol)
isopropenyl: C=C(C)C(O)C(=O)CCC(=O)O, C=C(C)C([O-])C(=O)CCC(=O)O, 361.0
carboxymethyl: O=C(O)CCC(=O)C(O)CC(=O)O, O=C(O)CCC(=O)C([O-])CC(=O)O, 349.5
dihydroxyboryl: O=C(O)CCC(=O)C(O)B(O)O, O=C(O)CCC(=O)C([O-])B(O)O, 348.8
acetyl: CC(=O)C(O)C(=O)CCC(=O)O, CC(=O)C([O-])C(=O)CCC(=O)O, 353.2
H: O=C(O)CCC(=O)CO, O=C(O)CCC(=O)C[O-], 356.8
4-methoxyphenyl: COc1ccc(C(O)C(=O)CCC(=O)O)cc1, COc1ccc(C([O-])C(=O)CCC(=O)O)cc1, 353.3